Electron affinities of radicals, calculated (gas phase, 298.15 K, from a machine-learned potential, ±0.5 kcal/mol)

radical: anion, electron affinity (kcal/mol)
- [NH]C(=O)CC=CC(=O)CS: [NH-]C(=O)CC=CC(=O)CS, 81.3
- NC(=O)[CH]C=CC(=O)CS: NC(=O)[CH-]C=CC(=O)CS, 62.0
- NC(=O)CC=CC(=O)[CH]S: NC(=O)CC=CC(=O)[CH-]S, 57.8
- NC(=O)CC=CC(=O)C[S]: NC(=O)CC=CC(=O)C[S-], 69.5
- C=Cn1cnc(C([NH])=O)n1: C=Cn1cnc(C([NH-])=O)n1, 68.5